Geometry and vibrations of C#CCC#CC[N+](=O)[O-], C6H5NO2 (calculated, isolated molecules, Å, at the energy minimum):

14
C6H5NO2
H 2.4288 0.7541 -3.9977
C 2.2910 0.4816 -2.9810
H -2.0638 1.3787 1.2956
C -0.5608 0.1868 0.4123
C -1.9266 0.3931 0.8614
O -2.7514 -1.6510 1.6146
C 0.5674 0.0147 0.0313
H 2.1962 -1.2560 -0.2953
C 2.1302 0.1728 -1.8293
C 1.9417 -0.2035 -0.4264
O -1.9839 -0.2584 3.0951
N -2.2542 -0.5919 1.9548
H 2.6273 0.3693 0.1989
H -2.6420 0.2097 0.0658

Harmonic vibrations (cm^-1): 4, 11, 67, 106, 184, 280, 306, 346, 414, 456, 516, 632, 657, 666, 748, 845, 926, 937, 955, 1009, 1178, 1226, 1248, 1345, 1359, 1400, 1470, 1475, 1626, 2189, 2337, 3052, 3091, 3102, 3169, 3464
Zero-point energy: 61.2 kcal/mol
Entropy at 298.15 K (vibrations below 60 cm^-1 counted as 60): 407.4 J/(mol K)
Rotational constants (GHz): 5.412, 0.575, 0.562